Geometry (computed, isolated molecules, Å, at the energy minimum):

40
C15H16N6O2S
C -0.469 -3.066 0.514
C 0.605 -3.680 -0.371
H 1.794 6.049 -2.150
C -0.876 -1.712 -0.062
C -1.002 0.450 0.932
H -0.789 3.057 1.443
H 0.784 -4.713 -0.079
S -2.789 -0.905 2.065
C 0.783 2.957 -2.567
C 0.350 -0.854 -0.523
H 1.543 -1.311 1.194
H -3.095 1.239 3.235
H 2.473 -0.765 -0.183
H 0.802 2.223 -3.362
C 1.341 5.096 -1.914
H 2.410 -2.878 -1.253
C 0.190 3.611 -0.385
O -1.355 -5.115 1.221
C -2.509 0.751 2.472
H -0.083 -2.935 1.528
H 0.987 1.076 0.308
H -1.919 -5.153 1.997
H 0.441 -0.870 -1.609
H -2.016 -4.086 -0.285
H 2.579 -3.294 0.437
H -1.540 -1.899 -0.913
C 1.631 -1.393 0.107
N 1.336 4.163 -2.848
N 0.632 5.650 0.454
C 1.899 -2.850 -0.290
H 0.227 -3.694 -1.398
C 0.772 4.849 -0.658
O -0.373 1.375 -1.218
C -1.531 -0.798 0.918
N -1.551 1.345 1.812
N 0.009 4.972 1.357
N -0.271 3.735 0.880
C 0.198 2.609 -1.367
C 0.082 0.608 -0.087
N -1.697 -3.842 0.649

Structure: ON[C@H]1CCC[C@H]2[C@@H]1c1scnc1[C@@H]2Oc1cncc2nn[nH]c12

40
C15H16N6O2S
H 2.534 -0.897 -6.159
N 2.313 -1.897 -4.369
C -0.586 -0.954 0.416
C 0.335 1.185 0.110
C 1.568 0.509 -3.205
C 0.035 -0.486 1.766
C 1.898 0.421 -4.558
C 2.271 -0.808 -5.114
N -0.183 -0.084 4.117
C -0.801 -0.800 3.001
N 1.292 1.820 -3.017
H -2.496 -1.220 -0.520
H -0.754 -1.883 3.175
S 0.628 2.409 2.282
C 1.595 -0.649 -2.411
H -0.366 -2.006 0.233
O 1.330 -0.682 -1.070
H -2.738 -2.218 1.761
H -3.894 -0.922 1.519
N 1.444 2.497 -4.181
C 0.833 3.200 0.760
H 1.050 2.312 -2.155
C 0.090 -0.079 -0.660
C 1.976 -1.807 -3.059
H -0.552 0.047 -1.535
C 0.278 0.963 1.449
H -2.332 0.668 2.696
H -2.801 -0.675 3.739
H -2.277 0.361 0.207
H 1.011 -0.969 1.886
C -2.257 -0.415 2.832
C -2.831 -1.137 1.620
C -2.098 -0.708 0.358
H 1.074 4.250 0.710
H -1.093 0.217 5.753
O -0.761 -0.579 5.334
H 2.023 -2.723 -2.486
N 0.653 2.451 -0.297
H 0.783 -0.394 4.184
N 1.802 1.679 -5.111

Structure: ON[C@H]1CCC[C@@H]2[C@H]1c1scnc1[C@H]2Oc1cncc2nn[nH]c12